Computed isomers (gas phase, 298.15 K)

C12H18ClFN2O3S (±0.3 kcal/mol):

isomer: ΔH relative to the lowest isomer listed (kcal/mol)
- CS(=O)(=O)[C@@H]1[C@H](N)C[C@@](C=O)(CCl)[C@@H](C#N)CC[C@H]1F: 0.0
- CS(=O)(=O)[C@@H]1[C@@H](N)C[C@](C=O)(CCl)[C@@H](C#N)CC[C@@H]1F: 1.2
- CS(=O)(=O)[C@@H]1[C@@H](N)C[C@](C=O)(CCl)[C@H](C#N)CC[C@@H]1F: 3.1
- CS(=O)(=O)[C@@H]1[C@H](N)C[C@@](C=O)(CCl)[C@H](C#N)CC[C@H]1F: 4.2

C7H7F3N8O3S (±0.3 kcal/mol):

- CN(/C(=N/O)N(C#CNC(=O)O)Nc1nnns1)C(F)(F)F: 0.0
- CN(/C(=N\O)N(C#CNC(=O)O)Nc1nnns1)C(F)(F)F: 0.6

C16H21N2O2PS (±0.9 kcal/mol):

- CC(C)c1ccc(P(C)C)cc1NC(=O)c1scnc1CO: 0.0
- CC(=O)N/C(=C\[C@@H](C)c1cncc(P(C)C)c1)C(=O)[C@H]1CS1: 23.8